A relaxed molecule: calculated positions (Å); atoms in no particular order

atom x y z
H1 1.300 -0.440 1.083
C2 -1.835 1.919 0.330
H3 2.215 -2.265 -0.372
O4 -1.291 -0.663 -0.578
C5 1.184 -1.935 -0.488
C6 -0.394 -0.001 -0.099
C7 1.017 -0.520 0.029
H8 0.538 -2.621 0.055
H9 -2.675 1.384 -0.089
H10 0.914 -1.997 -1.540
H11 0.213 1.929 0.828
C12 -0.619 1.383 0.406
Br13 -2.231 3.645 0.934
H14 1.670 0.181 -0.500

Bonds of each atom but hydrogen, with their lengths:
C2: H9 1.080, C12 1.331, Br13 1.871
O4: C6 1.213
C5: H3 1.089, C7 1.516, H8 1.088, H10 1.088
C6: O4 1.213, C7 1.509, C12 1.490
C7: H1 1.094, C5 1.516, C6 1.509, H14 1.094
C12: C2 1.331, C6 1.490, H11 1.081
Br13: C2 1.871

Double bonds: C2=C12, O4=C6

SMILES: CCC(=O)/C=C/Br

Atoms in the order of the SMILES: C5, C7, C6, O4, C12, C2, Br13